Conformers of C[Si](C)(C/C=N\O)c1cc(/C=N/O)cc2c(C#N)ncc(N)c12, calculated (isolated molecules, atoms numbered as in the SMILES, hydrogens last, from a machine-learned potential, ±0.4 kJ/mol)

conformer,shape,relative energy (kJ/mol)
1,C1-Si2-C4-C5 67°; Si2-C4-C5-N6 91°; C5-N6-O7-H33 -179°; C1-Si2-C8-C9 -6°; C9-C10-C11-N12 -3°; hydrogen bond N22-H···O7 1.99 Å,0.0
2,C1-Si2-C4-C5 61°; Si2-C4-C5-N6 94°; C5-N6-O7-H33 176°; C1-Si2-C8-C9 -2°; C9-C10-C11-N12 -3°,10.7
3,C1-Si2-C4-C5 -179°; Si2-C4-C5-N6 94°; C5-N6-O7-H33 177°; C1-Si2-C8-C9 118°; C9-C10-C11-N12 -4°,11.1
4,C1-Si2-C4-C5 -102°; Si2-C4-C5-N6 -114°; C5-N6-O7-H33 -175°; C1-Si2-C8-C9 -7°; C9-C10-C11-N12 -2°; hydrogen bond N22-H···O7 2.19 Å,13.0
5,C1-Si2-C4-C5 -52°; Si2-C4-C5-N6 92°; C5-N6-O7-H33 178°; C1-Si2-C8-C9 122°; C9-C10-C11-N12 -1°,17.3